Computed reaction enthalpies from bond strengths (isolated molecules, 298.15 K, bond dissociation enthalpies in kJ/mol, from a machine-learned potential, ±2 kJ/mol)

CC(=O)COCC(C)C + Cl (hydrogen chloride) -> CC(=O)Cl (acetyl chloride) + COCC(C)C; broken C-C in CC(=O)COCC(C)C 331.0, Cl-H in Cl (hydrogen chloride) 431.1; formed C-Cl in CC(=O)Cl (acetyl chloride) 352.4, C-H in COCC(C)C 402.0; ΔH 762.1 - 754.4 = 7.7 kJ/mol

CC(=O)COCC(N)=O + Cl (hydrogen chloride) -> NC(=O)COCCl + CC=O (acetaldehyde); broken C-C in CC(=O)COCC(N)=O 332.0, Cl-H in Cl (hydrogen chloride) 431.1; formed C-Cl in NC(=O)COCCl 347.6, C-H in CC=O (acetaldehyde) 372.9; ΔH 763.1 - 720.5 = 42.6 kJ/mol

CC(=O)COCCc1ccccc1 + Br (hydrogen bromide) -> CC(=O)COCBr + Cc1ccccc1 (toluene); broken C-C in CC(=O)COCCc1ccccc1 319.2, Br-H in Br (hydrogen bromide) 364.7; formed C-Br in CC(=O)COCBr 289.6, C-H in Cc1ccccc1 (toluene) 374.7; ΔH 683.9 - 664.3 = 19.6 kJ/mol

CC(=O)COCN(C)C + N (ammonia) -> CC(N)=O (acetamide) + COCN(C)C; broken C-C in CC(=O)COCN(C)C 329.7, N-H in N (ammonia) 448.6; formed C-N in CC(N)=O (acetamide) 410.2, C-H in COCN(C)C 400.7; ΔH 778.3 - 810.9 = -32.6 kJ/mol

CC(=O)COCNC(C)=O + C (methane) -> CCC(C)=O (2-butanone) + CC(=O)NCO; broken C-O in CC(=O)COCNC(C)=O 335.2, C-H in C (methane) 438.0; formed C-C in CCC(C)=O (2-butanone) 353.8, O-H in CC(=O)NCO 450.6; ΔH 773.2 - 804.4 = -31.2 kJ/mol

CC(=O)COCO + Br (hydrogen bromide) -> CC(=O)CBr + OCO; broken C-O in CC(=O)COCO 326.6, Br-H in Br (hydrogen bromide) 364.7; formed C-Br in CC(=O)CBr 261.6, O-H in OCO 439.4; ΔH 691.3 - 701.0 = -9.7 kJ/mol

CC(=O)COCS + [H][H] (hydrogen) -> OCS + CC(C)=O (acetone); broken O-C in CC(=O)COCS 328.4, H-H in [H][H] (hydrogen) 435.4; formed O-H in OCS 441.8, C-H in CC(C)=O (acetone) 403.2; ΔH 763.8 - 845.0 = -81.2 kJ/mol

CC(=O)COCc1ccccc1 + C (methane) -> CC(C)=O (acetone) + COCc1ccccc1 (methoxymethylbenzene); broken C-C in CC(=O)COCc1ccccc1 332.6, C-H in C (methane) 438.0; formed C-C in CC(C)=O (acetone) 352.2, C-H in COCc1ccccc1 (methoxymethylbenzene) 403.9; ΔH 770.6 - 756.1 = 14.5 kJ/mol